Bond strengths of C#CCc1cccc(OP(=O)(O)O)c1 (computed, gas phase, 298.15 K, machine-learned potential, ±0.03 eV):

{"bond": "C-H", "radicals_formed": "C#C[CH]c1cccc(OP(=O)(O)O)c1 + [H]", "bond_dissociation_enthalpy_ev": 3.452}
{"bond": "C-C", "radicals_formed": "C#C[CH2] + O=P(O)(O)Oc1c[c]ccc1", "bond_dissociation_enthalpy_ev": 3.957}
{"bond": "O-P", "radicals_formed": "C#CCc1cccc([O])c1 + O=[P](O)O", "bond_dissociation_enthalpy_ev": 3.957}
{"bond": "C-O", "radicals_formed": "C#CCc1c[c]ccc1 + [O]P(=O)(O)O", "bond_dissociation_enthalpy_ev": 4.615}
{"bond": "C-C", "radicals_formed": "[C]#C + [CH2]c1cccc(OP(=O)(O)O)c1", "bond_dissociation_enthalpy_ev": 4.860}
{"bond": "C-H", "radicals_formed": "C#CCc1c[c]cc(OP(=O)(O)O)c1 + [H]", "bond_dissociation_enthalpy_ev": 4.893}
{"bond": "C-H", "radicals_formed": "C#CCc1[c]c(OP(=O)(O)O)ccc1 + [H]", "bond_dissociation_enthalpy_ev": 4.949}
{"bond": "C-H", "radicals_formed": "C#CCc1[c]ccc(OP(=O)(O)O)c1 + [H]", "bond_dissociation_enthalpy_ev": 4.951}
{"bond": "C-H", "radicals_formed": "C#CCc1cc[c]c(OP(=O)(O)O)c1 + [H]", "bond_dissociation_enthalpy_ev": 5.000}
{"bond": "O-H", "radicals_formed": "C#CCc1cccc(OP([O])(=O)O)c1 + [H]", "bond_dissociation_enthalpy_ev": 5.024}
{"bond": "O-P", "radicals_formed": "C#CCc1cccc(O[P](=O)O)c1 + [OH]", "bond_dissociation_enthalpy_ev": 5.366}
{"bond": "C-H", "radicals_formed": "[C]#CCc1cccc(OP(=O)(O)O)c1 + [H]", "bond_dissociation_enthalpy_ev": 5.807}